Tautomeric equilibria, calculated (isolated molecules, 298.15 K, ±1.4 to 3 kJ/mol)

tautomer A	tautomer B	ΔH (A to B) (kJ/mol)	ΔG (A to B) (kJ/mol)
O=C(O)C=C(O)OCCO	O=C(O)CC(=O)OCCO	-41.8	-42.8
O=C(C=C(O)O)OCCO	O=C(O)CC(=O)OCCO	-38.7	-41.4
OC=C(CO)CO	O=CC(CO)CO	-38.8	-36.0
OC(O)=C(CCBr)CC(F)(F)F	O=C(O)C(CCBr)CC(F)(F)F	-90.9	-91.3
O=[N+]([O-])C=C1NN=NO1	O=[N+]([O-])Cc1nnno1	-27.7	-31.8
[O-][N+](O)=C=C1N=NNO1	O=[N+]([O-])Cc1nnno1	-292.6	-290.8
[O-][N+](O)=C=C1NN=NO1	O=[N+]([O-])Cc1nnno1	-196.7	-201.2
O=[N+]([O-])C=C1N=NNO1	O=[N+]([O-])Cc1nnno1	-127.3	-129.7
C=CC(O)=CC1CO1	C=CC(=O)CC1CO1	-15.1	-17.8
Cc1cnsc1C(F)(F)CC(O)=C1CCCCC1	Cc1cnsc1C(F)(F)CC(=O)C1CCCCC1	-33.7	-32.8
Cc1cnsc1C(F)(F)C=C(O)C1CCCCC1	Cc1cnsc1C(F)(F)CC(=O)C1CCCCC1	-38.7	-37.7